**Geometry, computed (gas phase, Å, at the energy minimum)**

19
C7H9NS2
C -0.732 1.145 0.337
C 1.877 1.098 -2.528
N 0.212 -1.445 1.616
S -0.790 2.601 1.089
H 0.958 -0.796 1.395
C -0.993 -0.719 2.007
C 0.177 0.891 -0.760
C -1.608 0.011 0.812
C 0.418 -0.301 -1.418
H 0.543 -2.007 2.388
H -2.557 0.440 1.126
H -1.793 -0.705 0.013
H 1.730 -0.998 -3.051
H 2.618 1.468 -3.217
H -1.719 -1.447 2.367
C 1.396 -0.182 -2.429
S 1.163 2.157 -1.399
H -0.830 0.014 2.805
H -0.069 -1.226 -1.152

Structure: NCCC(=S)c1cccs1